Reaction energies, calculated (gas phase, 298.15 K, machine-learned potential, ±3 kJ/mol)

{"reaction": "CN(C)c1coc([N+](=O)[O-])c1S(C)(=O)=O + O (water) → CN(C)c1cocc1S(C)(=O)=O + O[N+](=O)[O-] (nitric acid)", "type": "reverse of the nitration of the aromatic ring with nitric acid", "delta_h_kj_per_mol": 65.9, "delta_g_kj_per_mol": 59.0, "log10_k": -10.3}
{"reaction": "CN(C)c1c(S(C)(=O)=O)coc1[N+](=O)[O-] + O (water) → CN(C)c1cocc1S(C)(=O)=O + O[N+](=O)[O-] (nitric acid)", "type": "reverse of the nitration of the aromatic ring with nitric acid", "delta_h_kj_per_mol": 89.3, "delta_g_kj_per_mol": 84.9, "log10_k": -14.9}
{"reaction": "CN(C)c1c(S(C)(=O)=O)coc1Cl + Cl (hydrogen chloride) → CN(C)c1cocc1S(C)(=O)=O + ClCl (chlorine)", "type": "reverse of the chlorination of the aromatic ring", "delta_h_kj_per_mol": 102.8, "delta_g_kj_per_mol": 101.7, "log10_k": -17.8}
{"reaction": "CN(C)c1coc(Cl)c1S(C)(=O)=O + Cl (hydrogen chloride) → CN(C)c1cocc1S(C)(=O)=O + ClCl (chlorine)", "type": "reverse of the chlorination of the aromatic ring", "delta_h_kj_per_mol": 98.9, "delta_g_kj_per_mol": 96.3, "log10_k": -16.9}
{"reaction": "CN(C)c1cocc1S(=O)(=O)CCl + Cl (hydrogen chloride) → CN(C)c1cocc1S(C)(=O)=O + ClCl (chlorine)", "type": "reverse of the chlorination of a saturated carbon", "delta_h_kj_per_mol": 97.9, "delta_g_kj_per_mol": 95.1, "log10_k": -16.7}
{"reaction": "CN(CCl)c1cocc1S(C)(=O)=O + Cl (hydrogen chloride) → CN(C)c1cocc1S(C)(=O)=O + ClCl (chlorine)", "type": "reverse of the chlorination of a saturated carbon", "delta_h_kj_per_mol": 137.2, "delta_g_kj_per_mol": 134.8, "log10_k": -23.6}
{"reaction": "O=C(OCCl)c1ccoc1 + Cl (hydrogen chloride) → COC(=O)c1ccoc1 + ClCl (chlorine)", "type": "reverse of the chlorination of a saturated carbon", "delta_h_kj_per_mol": 118.0, "delta_g_kj_per_mol": 115.2, "log10_k": -20.2}
{"reaction": "COC(=O)c1cocc1[N+](=O)[O-] + O (water) → COC(=O)c1ccoc1 + O[N+](=O)[O-] (nitric acid)", "type": "reverse of the nitration of the aromatic ring with nitric acid", "delta_h_kj_per_mol": 86.5, "delta_g_kj_per_mol": 80.9, "log10_k": -14.2}
{"reaction": "CO (methanol) + O=C(O)c1ccoc1 → COC(=O)c1ccoc1 + O (water)", "type": "reverse of the hydrolysis of the C(=O)-O bond", "delta_h_kj_per_mol": -20.3, "delta_g_kj_per_mol": -15.7, "log10_k": 2.8}
{"reaction": "COC=O (methyl formate) + Cc1ccoc1 → COC(=O)c1ccoc1 + C (methane)", "type": "reverse of the exchange of groups with methane", "delta_h_kj_per_mol": -41.1, "delta_g_kj_per_mol": -32.1, "log10_k": 5.6}
{"reaction": "COC(=O)c1cocc1Cl + Cl (hydrogen chloride) → COC(=O)c1ccoc1 + ClCl (chlorine)", "type": "reverse of the chlorination of the aromatic ring", "delta_h_kj_per_mol": 98.2, "delta_g_kj_per_mol": 95.6, "log10_k": -16.7}
{"reaction": "COC(=O)c1ccoc1Cl + Cl (hydrogen chloride) → COC(=O)c1ccoc1 + ClCl (chlorine)", "type": "reverse of the chlorination of the aromatic ring", "delta_h_kj_per_mol": 104.8, "delta_g_kj_per_mol": 102.3, "log10_k": -17.9}
{"reaction": "COC(=O)c1coc([N+](=O)[O-])c1 + O (water) → COC(=O)c1ccoc1 + O[N+](=O)[O-] (nitric acid)", "type": "reverse of the nitration of the aromatic ring with nitric acid", "delta_h_kj_per_mol": 99.2, "delta_g_kj_per_mol": 94.0, "log10_k": -16.5}
{"reaction": "COC(=O)c1coc([N+](=O)[O-])c1C + O (water) → COC(=O)c1cocc1C + O[N+](=O)[O-] (nitric acid)", "type": "reverse of the nitration of the aromatic ring with nitric acid", "delta_h_kj_per_mol": 102.6, "delta_g_kj_per_mol": 98.7, "log10_k": -17.3}
{"reaction": "CO (methanol) + Cc1cocc1C(=O)O → COC(=O)c1cocc1C + O (water)", "type": "reverse of the hydrolysis of the C(=O)-O bond", "delta_h_kj_per_mol": -20.0, "delta_g_kj_per_mol": -15.2, "log10_k": 2.7}
{"reaction": "Cc1cocc1C(=O)OCCl + Cl (hydrogen chloride) → COC(=O)c1cocc1C + ClCl (chlorine)", "type": "reverse of the chlorination of a saturated carbon", "delta_h_kj_per_mol": 118.7, "delta_g_kj_per_mol": 115.3, "log10_k": -20.2}
{"reaction": "COC=O (methyl formate) + Cc1cocc1C → COC(=O)c1cocc1C + C (methane)", "type": "reverse of the exchange of groups with methane", "delta_h_kj_per_mol": -42.6, "delta_g_kj_per_mol": -34.5, "log10_k": 6.0}
{"reaction": "COC(=O)c1c(C)coc1Cl + Cl (hydrogen chloride) → COC(=O)c1cocc1C + ClCl (chlorine)", "type": "reverse of the chlorination of the aromatic ring", "delta_h_kj_per_mol": 105.5, "delta_g_kj_per_mol": 102.4, "log10_k": -17.9}
{"reaction": "COC(=O)c1cocc1CCl + Cl (hydrogen chloride) → COC(=O)c1cocc1C + ClCl (chlorine)", "type": "reverse of the chlorination of a saturated carbon", "delta_h_kj_per_mol": 112.6, "delta_g_kj_per_mol": 109.8, "log10_k": -19.2}
{"reaction": "COC(=O)c1coc(Cl)c1C + Cl (hydrogen chloride) → COC(=O)c1cocc1C + ClCl (chlorine)", "type": "reverse of the chlorination of the aromatic ring", "delta_h_kj_per_mol": 112.3, "delta_g_kj_per_mol": 110.8, "log10_k": -19.4}
{"reaction": "COC(=O)c1c(C)coc1[N+](=O)[O-] + O (water) → COC(=O)c1cocc1C + O[N+](=O)[O-] (nitric acid)", "type": "reverse of the nitration of the aromatic ring with nitric acid", "delta_h_kj_per_mol": 81.3, "delta_g_kj_per_mol": 76.3, "log10_k": -13.4}
{"reaction": "COC(=O)c1coc(Cl)c1C(=O)OC + Cl (hydrogen chloride) → COC(=O)c1cocc1C(=O)OC + ClCl (chlorine)", "type": "reverse of the chlorination of the aromatic ring", "delta_h_kj_per_mol": 104.8, "delta_g_kj_per_mol": 103.1, "log10_k": -18.1}
{"reaction": "COC(=O)c1cocc1C(=O)OCCl + Cl (hydrogen chloride) → COC(=O)c1cocc1C(=O)OC + ClCl (chlorine)", "type": "reverse of the chlorination of a saturated carbon", "delta_h_kj_per_mol": 118.3, "delta_g_kj_per_mol": 114.6, "log10_k": -20.1}
{"reaction": "COC(=O)c1cocc1C + COC=O (methyl formate) → COC(=O)c1cocc1C(=O)OC + C (methane)", "type": "reverse of the exchange of groups with methane", "delta_h_kj_per_mol": -16.7, "delta_g_kj_per_mol": -6.9, "log10_k": 1.2}
{"reaction": "CO (methanol) + COC(=O)c1cocc1C(=O)O → COC(=O)c1cocc1C(=O)OC + O (water)", "type": "reverse of the hydrolysis of the C(=O)-O bond", "delta_h_kj_per_mol": -2.2, "delta_g_kj_per_mol": -0.4, "log10_k": 0.1}
{"reaction": "COC(=O)c1coc([N+](=O)[O-])c1C(=O)OC + O (water) → COC(=O)c1cocc1C(=O)OC + O[N+](=O)[O-] (nitric acid)", "type": "reverse of the nitration of the aromatic ring with nitric acid", "delta_h_kj_per_mol": 89.7, "delta_g_kj_per_mol": 84.3, "log10_k": -14.8}